Calculated conformers (gas phase, atoms numbered as in the SMILES, hydrogens last, ±0.004 eV)

CO[C@@H](O[C@@]1(OC)S[C@H](C[Si](C)(C)C)[C@H]1F)C(C)(C)C/C=N/O:

conformer: shape | energy above the lowest (eV)
1: C1-O2-C3-O4 113°; O2-C3-O4-C5 -75°; C3-O4-C5-O6 59°; O4-C5-O6-C7 61°; S8-C9-C10-Si11 -171° | 0.000
2: C1-O2-C3-O4 109°; O2-C3-O4-C5 -69°; C3-O4-C5-O6 -48°; O4-C5-O6-C7 -65°; S8-C9-C10-Si11 68° | 0.064
3: C1-O2-C3-O4 77°; O2-C3-O4-C5 -122°; C3-O4-C5-O6 -42°; O4-C5-O6-C7 -175°; S8-C9-C10-Si11 -173° | 0.081
4: C1-O2-C3-O4 72°; O2-C3-O4-C5 -125°; C3-O4-C5-O6 -55°; O4-C5-O6-C7 -176°; S8-C9-C10-Si11 68° | 0.114
5: C1-O2-C3-O4 67°; O2-C3-O4-C5 -143°; C3-O4-C5-O6 -118°; O4-C5-O6-C7 -65°; S8-C9-C10-Si11 -172° | 0.133

CO[C@@H](OC1CC1)[C@@H]1Cc2ncc(C(N)=O)cc2[C@@H](S(N)(=O)=O)C1:

1: C1-O2-C3-O4 106°; O2-C3-O4-C5 -69°; C3-O4-C5-C6 160°; O2-C3-C8-C9 65°; C12-C13-C14-N15 159° | 0.000
2: C1-O2-C3-O4 64°; O2-C3-O4-C5 78°; C3-O4-C5-C6 -149°; O2-C3-C8-C9 85°; C12-C13-C14-N15 14° | 0.022
3: C1-O2-C3-O4 161°; O2-C3-O4-C5 -72°; C3-O4-C5-C6 89°; O2-C3-C8-C9 -57°; C12-C13-C14-N15 -18° | 0.027
4: C1-O2-C3-O4 63°; O2-C3-O4-C5 -104°; C3-O4-C5-C6 -153°; O2-C3-C8-C9 178°; C12-C13-C14-N15 16° | 0.057
5: C1-O2-C3-O4 158°; O2-C3-O4-C5 -71°; C3-O4-C5-C6 160°; O2-C3-C8-C9 -58°; C12-C13-C14-N15 162° | 0.061

CO[C@@H](OC1CC1)[C@@H]1Cc2ncc(C(N)=O)cc2[C@H](S(N)(=O)=O)C1:

1: C1-O2-C3-O4 62°; O2-C3-O4-C5 57°; C3-O4-C5-C6 102°; O2-C3-C8-C9 175°; C12-C13-C14-N15 -161° | 0.000
2: C1-O2-C3-O4 113°; O2-C3-O4-C5 -63°; C3-O4-C5-C6 -148°; O2-C3-C8-C9 64°; C12-C13-C14-N15 -163° | 0.007
3: C1-O2-C3-O4 158°; O2-C3-O4-C5 -67°; C3-O4-C5-C6 -149°; O2-C3-C8-C9 -58°; C12-C13-C14-N15 -163° | 0.016
4: C1-O2-C3-O4 63°; O2-C3-O4-C5 58°; C3-O4-C5-C6 99°; O2-C3-C8-C9 175°; C12-C13-C14-N15 18° | 0.019
5: C1-O2-C3-O4 67°; O2-C3-O4-C5 -136°; C3-O4-C5-C6 78°; O2-C3-C8-C9 -58°; C12-C13-C14-N15 -165° | 0.034

CO[C@@H](OC1CC1)[C@H]1Cc2ncc(C(N)=O)cc2[C@H](S(N)(=O)=O)C1:

1: C1-O2-C3-O4 65°; O2-C3-O4-C5 -104°; C3-O4-C5-C6 -144°; O2-C3-C8-C9 174°; C12-C13-C14-N15 -159° | 0.000
2: C1-O2-C3-O4 -61°; O2-C3-O4-C5 -66°; C3-O4-C5-C6 -150°; O2-C3-C8-C9 52°; C12-C13-C14-N15 161° | 0.037
3: C1-O2-C3-O4 65°; O2-C3-O4-C5 -101°; C3-O4-C5-C6 -141°; O2-C3-C8-C9 57°; C12-C13-C14-N15 -158° | 0.050
4: C1-O2-C3-O4 65°; O2-C3-O4-C5 -104°; C3-O4-C5-C6 -145°; O2-C3-C8-C9 55°; C12-C13-C14-N15 -21° | 0.079

CO[C@@H](O[C@@H]1Nc2conc2CC[C@@H]1Cl)C(C)C:

1: C1-O2-C3-O4 -63°; O2-C3-O4-C5 -59°; C3-O4-C5-N6 -64°; O2-C3-C16-C17 52° | 0.000
2: C1-O2-C3-O4 129°; O2-C3-O4-C5 -64°; C3-O4-C5-N6 -67°; O2-C3-C16-C17 56° | 0.153
3: C1-O2-C3-O4 62°; O2-C3-O4-C5 75°; C3-O4-C5-N6 -62°; O2-C3-C16-C17 178°; hydrogen bond N6-H···O2 2.01 Å | 0.175
4: C1-O2-C3-O4 -64°; O2-C3-O4-C5 -71°; C3-O4-C5-N6 -140°; O2-C3-C16-C17 174° | 0.220
5: C1-O2-C3-O4 -63°; O2-C3-O4-C5 -80°; C3-O4-C5-N6 26°; O2-C3-C16-C17 175°; hydrogen bond N6-H···O2 2.04 Å | 0.261

CO[C@@H](O[C@@H]1Nc2conc2CC[C@H]1Cl)C(C)C:

1: C1-O2-C3-O4 -63°; O2-C3-O4-C5 -59°; C3-O4-C5-N6 -60°; O2-C3-C16-C17 174° | 0.000
2: C1-O2-C3-O4 76°; O2-C3-O4-C5 53°; C3-O4-C5-N6 -101°; O2-C3-C16-C17 177° | 0.079
3: C1-O2-C3-O4 127°; O2-C3-O4-C5 -66°; C3-O4-C5-N6 -66°; O2-C3-C16-C17 -179° | 0.097
4: C1-O2-C3-O4 64°; O2-C3-O4-C5 -114°; C3-O4-C5-N6 -76°; O2-C3-C16-C17 62° | 0.162
5: C1-O2-C3-O4 131°; O2-C3-O4-C5 -66°; C3-O4-C5-N6 -128°; O2-C3-C16-C17 -180° | 0.167